Bonds broken and formed (calculated, gas phase, 298.15 K, bond dissociation enthalpies in kJ/mol, ±2 kJ/mol)

Oc1cc(Cc2ccccc2)ccn1 + Cl (hydrogen chloride) -> Clc1ccccc1 (chlorobenzene) + Cc1ccnc(O)c1
Broken: C-C in Oc1cc(Cc2ccccc2)ccn1 384.5, Cl-H in Cl (hydrogen chloride) 431.1
Formed: C-Cl in Clc1ccccc1 (chlorobenzene) 405.4, C-H in Cc1ccnc(O)c1 381.6
ΔH = 815.6 - 787.0 = 28.6 kJ/mol

CC(C)CCC(C)S + C (methane) -> CC(C)CCC(C)C + S (hydrogen sulfide)
Broken: C-S in CC(C)CCC(C)S 309.2, C-H in C (methane) 438.0
Formed: C-C in CC(C)CCC(C)C 368.3, S-H in S (hydrogen sulfide) 380.5
ΔH = 747.2 - 748.8 = -1.6 kJ/mol